Computed positions (Å) and forces (meV/Å, ±9), one bond to hydrogen stretched or pressed. Atoms in the order of the SMILES, hydrogens last

molecule                      bond     relaxed length (Å)  length (Å)  force on H, away from its neighbour (meV/Å)  energy above the relaxed shape (meV)
C=C/C=C(/CN)C(=O)c1ccc(C)cc1  C14–H29  1.083               1.408       -4715                                        1036
CC(C)(C)/N=C\C=C\[SiH3]       C4–H16   1.089               0.959       6359                                         365

**C=C/C=C(/CN)C(=O)c1ccc(C)cc1**

Positions:
C1 0.441 -0.201 3.669
C2 0.697 0.030 2.374
C3 1.655 -0.758 1.618
C4 1.971 -0.614 0.317
C5 3.099 -1.410 -0.306
N6 4.353 -0.678 -0.458
C7 1.354 0.410 -0.580
O8 2.076 1.178 -1.198
C9 -0.122 0.442 -0.777
C10 -0.953 -0.598 -0.364
C11 -2.320 -0.539 -0.610
C12 -2.886 0.555 -1.259
C13 -4.366 0.636 -1.494
C14 -2.044 1.592 -1.674
C15 -0.681 1.537 -1.444
H16 -0.270 0.400 4.218
H17 0.941 -0.998 4.204
H18 0.183 0.836 1.867
H19 2.193 -1.513 2.184
H20 2.797 -1.761 -1.293
H21 3.281 -2.291 0.310
H22 4.171 0.162 -0.994
H23 4.666 -0.365 0.453
H24 -0.534 -1.454 0.145
H25 -2.955 -1.357 -0.293
H26 -4.837 1.289 -0.758
H27 -4.830 -0.345 -1.414
H28 -4.586 1.041 -2.481
H29 -2.594 2.704 -2.340
H30 -0.025 2.329 -1.776

Forces:
C1 -10 0 15
C2 -6 -1 16
C3 0 14 -18
C4 12 -25 21
C5 -15 20 27
N6 13 -18 24
C7 45 76 -49
O8 -34 -42 25
C9 -102 -79 30
C10 10 -7 7
C11 91 -23 12
C12 -261 332 -203
C13 -35 -48 -15
C14 -1522 3155 -1880
C15 -54 353 -197
H16 14 -11 -14
H17 -2 9 -9
H18 -5 7 -3
H19 4 -5 -3
H20 2 -7 -19
H21 3 -1 -3
H22 -1 15 -12
H23 -8 -3 -15
H24 -2 6 -2
H25 -1 34 -14
H26 17 11 5
H27 -7 -9 8
H28 32 0 21
H29 1824 -3731 2232
H30 -2 -24 17

**CC(C)(C)/N=C\C=C\[SiH3]**

Positions:
C1 1.666 2.433 1.145
C2 0.727 1.351 0.618
C3 -0.013 1.906 -0.599
C4 -0.235 0.960 1.741
N5 1.603 0.226 0.246
C6 1.182 -0.875 -0.239
C7 -0.173 -1.350 -0.561
C8 -0.368 -2.575 -1.083
Si9 -2.050 -3.233 -1.510
H10 2.383 2.714 0.374
H11 1.105 3.319 1.447
H12 2.223 2.060 2.003
H13 -0.761 1.219 -0.988
H14 -0.515 2.835 -0.329
H15 0.698 2.123 -1.397
H16 0.254 0.567 2.466
H17 -0.740 1.850 2.115
H18 -0.994 0.251 1.419
H19 1.956 -1.611 -0.465
H20 -1.021 -0.708 -0.376
H21 0.515 -3.187 -1.252
H22 -2.132 -3.547 -2.951
H23 -3.052 -2.207 -1.167
H24 -2.327 -4.470 -0.754

Forces:
C1 -11 8 6
C2 -98 62 -85
C3 47 14 -29
C4 -3098 2466 -4551
N5 -12 -45 -3
C6 11 11 0
C7 25 -25 -2
C8 -27 26 2
Si9 23 -12 -4
H10 -2 1 5
H11 11 -10 -6
H12 8 -1 9
H13 2 -1 2
H14 -7 -5 4
H15 -8 2 2
H16 3264 -2601 4798
H17 -60 37 -87
H18 -43 55 -72
H19 -13 6 2
H20 -18 14 2
H21 18 -11 -2
H22 -2 2 9
H23 -5 7 0
H24 -5 -1 -2